**Bonds broken and formed (computed, gas phase, 298.15 K, bond dissociation enthalpies in kcal/mol, from a machine-learned potential, ±0.5 kcal/mol)**

CCCNC(=O)OC + hydrogen ([H][H]) → CCCNC(=O)O + methane (C)
Broken: O-C in CCCNC(=O)OC 87.1, H-H in hydrogen ([H][H]) 104.1
Formed: O-H in CCCNC(=O)O 109.9, C-H in methane (C) 104.7
ΔH = 191.2 - 214.6 = -23.4 kcal/mol

CCCNC(=O)OCO + hydrogen ([H][H]) → water (O) + CCCNC(=O)OC
Broken: O-C in CCCNC(=O)OCO 101.4, H-H in hydrogen ([H][H]) 104.1
Formed: O-H in water (O) 118.6, C-H in CCCNC(=O)OC 99.0
ΔH = 205.5 - 217.6 = -12.1 kcal/mol

CCCOC(=O)NC + hydrogen ([H][H]) → CNC(=O)O + propane (CCC)
Broken: O-C in CCCOC(=O)NC 89.5, H-H in hydrogen ([H][H]) 104.1
Formed: O-H in CNC(=O)O 110.1, C-H in propane (CCC) 101.4
ΔH = 193.6 - 211.5 = -17.9 kcal/mol